Enthalpies of homolysis of C=CCOC(C=C)C(C)=O (calculated, gas phase, 298.15 K, ±0.5 kcal/mol)

{"bond": "C-C", "radicals_formed": "C=C[CH]OCC=C + C[C]=O", "enthalpy_of_homolysis_kcal_per_mol": 64.0}
{"bond": "C-O", "radicals_formed": "C=CC[O] + C=C[CH]C(C)=O", "enthalpy_of_homolysis_kcal_per_mol": 66.5}
{"bond": "C-O", "radicals_formed": "[CH2]C=C + C=CC([O])C(C)=O", "enthalpy_of_homolysis_kcal_per_mol": 69.6}
{"bond": "C-H", "radicals_formed": "C=CCO[C](C=C)C(C)=O + [H]", "enthalpy_of_homolysis_kcal_per_mol": 78.3}
{"bond": "C-H", "radicals_formed": "C=C[CH]OC(C=C)C(C)=O + [H]", "enthalpy_of_homolysis_kcal_per_mol": 80.4}
{"bond": "C-C", "radicals_formed": "C=CCOC([C]=O)C=C + [CH3]", "enthalpy_of_homolysis_kcal_per_mol": 85.2}
{"bond": "C-C", "radicals_formed": "C=CCO[CH]C(C)=O + [CH]=C", "enthalpy_of_homolysis_kcal_per_mol": 85.5}
{"bond": "C-H", "radicals_formed": "[CH2]C(=O)C(C=C)OCC=C + [H]", "enthalpy_of_homolysis_kcal_per_mol": 95.9}
{"bond": "C-C", "radicals_formed": "[CH]=C + [CH2]OC(C=C)C(C)=O", "enthalpy_of_homolysis_kcal_per_mol": 97.4}
{"bond": "C-H", "radicals_formed": "C=[C]COC(C=C)C(C)=O + [H]", "enthalpy_of_homolysis_kcal_per_mol": 109.0}
{"bond": "C-H", "radicals_formed": "C=[C]C(OCC=C)C(C)=O + [H]", "enthalpy_of_homolysis_kcal_per_mol": 110.0}
{"bond": "C-H", "radicals_formed": "[CH]=CC(OCC=C)C(C)=O + [H]", "enthalpy_of_homolysis_kcal_per_mol": 111.9}
{"bond": "C-H", "radicals_formed": "[CH]=CCOC(C=C)C(C)=O + [H]", "enthalpy_of_homolysis_kcal_per_mol": 111.9}